Proton affinities (computed, isolated molecules, 298.15 K, ±0.02 eV)

**CC(=O)C(O)CC(=O)CCO**

ion formed: atom | proton affinity (eV)
CC(=O)C(O)CC(=[OH+])CCO: O | 9.183
CC(=[OH+])C(O)CC(=O)CCO: O | 9.119
CC(=O)C(O)CC(=O)CC[OH2+]: O | 8.978

**CC(=O)CC(=O)CC(O)CF**

CC(=[OH+])CC(=O)CC(O)CF: O | 9.199
CC(=O)CC(=[OH+])CC(O)CF: O | 9.071
CC(=O)CC(=O)CC([OH2+])CF: O | 8.927

**CC(=O)CC(=O)CC(O)c1ccccc1**

CC(=O)CC(=[OH+])CC(O)c1ccccc1: O | 9.217
CC(=[OH+])CC(=O)CC(O)c1ccccc1: O | 9.217

**CC(=O)CC(=O)CC(O)c1cccs1**

CC(=O)CC(=[OH+])CC(O)c1cccs1: O | 9.270
CC(=[OH+])CC(=O)CC(O)c1cccs1: O | 9.263